Conformers, computed (gas phase, atoms numbered as in the SMILES, hydrogens last, ±0.1 kcal/mol):

C#CCC(C)=N:

conformer	shape	ΔE (kcal/mol)
1	C2-C3-C4-C5 54°	0.00
2	C2-C3-C4-C5 -57°	0.62

13
C#CCC(C)=N conformer 1, 0.00 kcal/mol
C -2.27 -0.15 1.41
C -1.61 -0.28 0.41
C -0.78 -0.42 -0.79
C 0.55 0.29 -0.67
C 1.40 -0.06 0.52
N 0.86 1.12 -1.59
H -2.86 -0.03 2.28
H -1.30 -0.02 -1.66
H -0.59 -1.48 -0.97
H 2.35 0.47 0.50
H 1.59 -1.14 0.54
H 0.87 0.18 1.44
H 1.78 1.51 -1.41

13
C#CCC(C)=N conformer 2, 0.62 kcal/mol
C 0.37 0.22 2.59
C -0.03 -0.28 1.57
C -0.50 -0.88 0.32
C 0.13 -0.25 -0.91
C -0.06 1.23 -1.06
N 0.77 -0.90 -1.79
H 0.72 0.66 3.49
H -1.58 -0.77 0.26
H -0.29 -1.95 0.33
H 0.39 1.76 -0.22
H 0.39 1.56 -1.98
H -1.12 1.48 -1.06
H 0.82 -1.89 -1.55

COc1nc(C#N)cs1:

conformer	shape	ΔE (kcal/mol)
1	C1-O2-C3-N4 0°	0.00
2	C1-O2-C3-N4 -180°	3.62

13
COc1nc(C#N)cs1 conformer 1, 0.00 kcal/mol
C -1.16 2.25 -0.16
O -1.23 1.25 0.88
C -0.49 0.17 0.65
N 0.25 -0.03 -0.39
C 0.86 -1.27 -0.26
C 1.75 -1.72 -1.29
N 2.47 -2.12 -2.10
C 0.57 -1.98 0.86
S -0.52 -1.09 1.85
H -1.81 3.05 0.18
H -0.14 2.60 -0.27
H -1.50 1.83 -1.10
H 0.94 -2.95 1.15

13
COc1nc(C#N)cs1 conformer 2, 3.62 kcal/mol
C 2.38 1.22 0.25
O 1.21 0.94 1.01
C 0.25 0.26 0.39
N -0.85 -0.05 0.98
C -1.66 -0.75 0.11
C -2.94 -1.20 0.55
N -3.99 -1.58 0.87
C -1.17 -0.97 -1.14
S 0.39 -0.28 -1.27
H 2.87 0.30 -0.07
H 3.03 1.78 0.91
H 2.13 1.83 -0.63
H -1.64 -1.49 -1.96

CP(C)C=C=CC(C)(C)C:

conformer	shape	ΔE (kcal/mol)
1	C1-P2-C4-C5 -111°; C5-C6-C7-C8 -121°	0.00
2	C1-P2-C4-C5 9°; C5-C6-C7-C8 118°	0.09
3	C1-P2-C4-C5 -133°; C5-C6-C7-C8 -1°	0.61
4	C1-P2-C4-C5 -50°; C5-C6-C7-C8 3°	1.20